## Computed molecules in contact (gas phase, best geometry found, against the relaxed molecules far apart, machine-learned potential, ±0.004 eV)

pair	binding energy (eV)
NCN with N (ammonia)	0.211
OC/C=N/O with NC=O (formamide)	0.412
C=CC(C)=S with c1ccncc1 (pyridine)	0.182
CN (methylamine) with c1ccncc1 (pyridine)	0.203
C[SiH2]C(=O)O with CSC (dimethyl sulfide)	0.306
C=NCBr with CN (methylamine)	0.219